Bond dissociation enthalpies (calculated, isolated molecules, 298.15 K, from a machine-learned potential, ±0.5 kcal/mol)

NC(=O)C1CCCCC1c1ccccc1:

bond	radicals formed	bond dissociation enthalpy (kcal/mol)
C-N	amino radical, [NH2] + O=[C]C1CCCCC1c1ccccc1	99.8
C-C	N[C]=O + [CH]1CCCCC1c1ccccc1	87.6
C-C	NC(=O)C1[CH]CCCC1 + phenyl radical, [c]1ccccc1	103.6
N-H	[NH]C(=O)C1CCCCC1c1ccccc1 + hydrogen atom, [H]	112.4
C-H	NC(=O)[C]1CCCCC1c1ccccc1 + hydrogen atom, [H]	95.3
C-H	NC(=O)C1[CH]CCCC1c1ccccc1 + hydrogen atom, [H]	99.6
C-H	NC(=O)C1C[CH]CCC1c1ccccc1 + hydrogen atom, [H]	99.0
C-H	NC(=O)C1CC[CH]CC1c1ccccc1 + hydrogen atom, [H]	99.3
C-H	NC(=O)C1CCC[CH]C1c1ccccc1 + hydrogen atom, [H]	98.7
C-H	NC(=O)C1CCCC[C]1c1ccccc1 + hydrogen atom, [H]	88.7
C-H	NC(=O)C1CCCCC1c1[c]cccc1 + hydrogen atom, [H]	111.6
C-H	NC(=O)C1CCCCC1c1c[c]ccc1 + hydrogen atom, [H]	112.4
C-H	NC(=O)C1CCCCC1c1cc[c]cc1 + hydrogen atom, [H]	112.9

NC1CCCCC1C(F)(F)F:

bond	radicals formed	bond dissociation enthalpy (kcal/mol)
C-N	amino radical, [NH2] + FC(F)(F)C1[CH]CCCC1	86.0
C-C	NC1[CH]CCCC1 + F[C](F)F	100.2
C-F	NC1CCCCC1[C](F)F + fluorine atom, [F]	126.4
N-H	[NH]C1CCCCC1C(F)(F)F + hydrogen atom, [H]	101.6
C-H	N[C]1CCCCC1C(F)(F)F + hydrogen atom, [H]	91.5
C-H	NC1[CH]CCCC1C(F)(F)F + hydrogen atom, [H]	100.1
C-H	NC1C[CH]CCC1C(F)(F)F + hydrogen atom, [H]	99.4
C-H	NC1CC[CH]CC1C(F)(F)F + hydrogen atom, [H]	99.5
C-H	NC1CCC[CH]C1C(F)(F)F + hydrogen atom, [H]	99.5
C-H	NC1CCCC[C]1C(F)(F)F + hydrogen atom, [H]	99.7

NC1CCCCC1C1CC1:

bond	radicals formed	bond dissociation enthalpy (kcal/mol)
C-N	amino radical, [NH2] + [CH]1CCCCC1C1CC1	87.1
C-C	NC1[CH]CCCC1 + [CH]1CC1	99.1
N-H	[NH]C1CCCCC1C1CC1 + hydrogen atom, [H]	100.6
C-H	N[C]1CCCCC1C1CC1 + hydrogen atom, [H]	91.0
C-H	NC1[CH]CCCC1C1CC1 + hydrogen atom, [H]	99.8
C-H	NC1C[CH]CCC1C1CC1 + hydrogen atom, [H]	99.0
C-H	NC1CC[CH]CC1C1CC1 + hydrogen atom, [H]	100.1
C-H	NC1CCC[CH]C1C1CC1 + hydrogen atom, [H]	99.7
C-H	NC1CCCC[C]1C1CC1 + hydrogen atom, [H]	98.9
C-H	NC1CCCCC1[C]1CC1 + hydrogen atom, [H]	106.5
C-H	NC1CCCCC1C1[CH]C1 + hydrogen atom, [H]	109.3